## Reaction thermochemistry, calculated (isolated molecules, 298.15 K, machine-learned potential, ±0.7 kcal/mol)

reaction: ΔH (kcal/mol); ΔG (kcal/mol); log10 K
- NC(=O)C=Cc1cccc(-c2cccs2)c1 + 1,3-butadiene, C=CC=C -> NC(=O)C1CC=CCC1c1cccc(-c2cccs2)c1: -37.2; -21.6; 15.8
- NC(=O)C=Cc1cccc(-c2cccs2)c1 + methane, C -> C=Cc1cccc(-c2cccs2)c1 + acetamide, CC(N)=O: 6.3; 3.0; -2.2
- NC(=O)C=Cc1cccc(-c2cccs2)c1 + water, O -> NC(=O)C(O)Cc1cccc(-c2cccs2)c1: -9.2; 3.2; -2.3
- NC(=O)C=Cc1cccc(-c2cccs2)c1 + chlorine, ClCl -> NC(=O)C=Cc1ccc(Cl)c(-c2cccs2)c1 + hydrogen chloride, Cl: -27.2; -26.6; 19.5
- CC(CN(C)C)CS(C)(=O)=O + methane, C -> CCCS(C)(=O)=O + CCN(C)C: 5.7; 2.5; -1.9
- CC(CN(C)C)CS(C)(=O)=O + methane, C -> CC(C)CS(C)(=O)=O + trimethylamine, CN(C)C: 5.4; 3.6; -2.7
- CC(CN(C)C)CS(C)(=O)=O + chlorine, ClCl -> CC(CN(C)C)CS(=O)(=O)CCl + hydrogen chloride, Cl: -22.9; -22.2; 16.3
- CC(CN(C)C)CS(C)(=O)=O + chlorine, ClCl -> CN(C)CC(C)(Cl)CS(C)(=O)=O + hydrogen chloride, Cl: -28.9; -27.6; 20.3
- COc1nc(NC(C)=O)cs1 + nitric acid, O[N+](=O)[O-] -> COc1nc(NC(C)=O)c([N+](=O)[O-])s1 + water, O: -25.5; -23.2; 17.0
- COc1nc(NC(C)=O)cs1 + chlorine, ClCl -> CC(=O)Nc1csc(OCCl)n1 + hydrogen chloride, Cl: -28.3; -27.5; 20.2
- COc1nc(NC(C)=O)cs1 + chlorine, ClCl -> COc1nc(NC(C)=O)c(Cl)s1 + hydrogen chloride, Cl: -20.3; -19.5; 14.3
- COc1nc(NC(C)=O)cs1 + methane, C -> ethane, CC + COc1nc(NC=O)cs1: 8.9; 8.8; -6.4
- OCCCOc1ccccc1 + chlorine, ClCl -> OCC(Cl)COc1ccccc1 + hydrogen chloride, Cl: -30.2; -29.6; 21.7
- OCCCOc1ccccc1 -> O=CCCOc1ccccc1 + hydrogen, [H][H]: 18.1; 8.9; -6.5
- OCCCOc1ccccc1 + chlorine, ClCl -> OCCCOc1ccc(Cl)cc1 + hydrogen chloride, Cl: -28.8; -28.3; 20.7
- OCCCOc1ccccc1 + chlorine, ClCl -> OCCCOc1ccccc1Cl + hydrogen chloride, Cl: -27.8; -27.5; 20.1